# Computed bond dissociation enthalpy by substituent (gas phase, 298.15 K, ±0.7 kcal/mol)

substituent      molecule                               product                                        bond dissociation enthalpy (kcal/mol)
4-nitrophenyl    N#CCc1ccc(-c2ccc([N+](=O)[O-])cc2)cc1  N#CCc1[c]cc(-c2ccc([N+](=O)[O-])cc2)cc1 + [H]  112.9
cyano            N#CCc1ccc(C#N)cc1                      N#CCc1[c]cc(C#N)cc1 + [H]                      113.8
methyl           Cc1ccc(CC#N)cc1                        Cc1c[c]c(CC#N)cc1 + [H]                        112.9
trifluoromethyl  N#CCc1ccc(C(F)(F)F)cc1                 N#CCc1[c]cc(C(F)(F)F)cc1 + [H]                 113.7
chloro           N#CCc1ccc(Cl)cc1                       N#CCc1[c]cc(Cl)cc1 + [H]                       113.3